**Bond strengths, calculated (gas phase, 298.15 K, some bonds left out, from a machine-learned potential, ±0.02 eV)**

O=C(O)c1cc2nnncc2cn1:

{"bond": "C-O", "radicals_formed": "O=[C]c1cc2nnncc2cn1 + [OH]", "bond_dissociation_enthalpy_ev": 4.866}
{"bond": "C-C", "radicals_formed": "O=[C]O + [c]1cc2nnncc2cn1", "bond_dissociation_enthalpy_ev": 4.405}
{"bond": "O-H", "radicals_formed": "[O]C(=O)c1cc2nnncc2cn1 + [H]", "bond_dissociation_enthalpy_ev": 4.872}
{"bond": "C-H", "radicals_formed": "O=C(O)c1[c]c2nnncc2cn1 + [H]", "bond_dissociation_enthalpy_ev": 5.148}
{"bond": "C-H", "radicals_formed": "O=C(O)c1cc2nnncc2[c]n1 + [H]", "bond_dissociation_enthalpy_ev": 4.712}

COCC(=O)OC(C)CF:

{"bond": "C-O", "radicals_formed": "[CH3] + CC(CF)OC(=O)C[O]", "bond_dissociation_enthalpy_ev": 3.693}
{"bond": "C-O", "radicals_formed": "C[O] + [CH2]C(=O)OC(C)CF", "bond_dissociation_enthalpy_ev": 3.454}
{"bond": "C-C", "radicals_formed": "[CH2]OC + CC(CF)O[C]=O", "bond_dissociation_enthalpy_ev": 3.811}
{"bond": "C-O", "radicals_formed": "COC[C]=O + CC([O])CF", "bond_dissociation_enthalpy_ev": 4.336}
{"bond": "C-O", "radicals_formed": "COCC([O])=O + C[CH]CF", "bond_dissociation_enthalpy_ev": 3.937}
{"bond": "C-C", "radicals_formed": "COCC(=O)O[CH]CF + [CH3]", "bond_dissociation_enthalpy_ev": 3.891}
{"bond": "C-C", "radicals_formed": "C[CH]OC(=O)COC + [CH2]F", "bond_dissociation_enthalpy_ev": 3.909}
{"bond": "C-F", "radicals_formed": "[CH2]C(C)OC(=O)COC + [F]", "bond_dissociation_enthalpy_ev": 4.878}
{"bond": "C-H", "radicals_formed": "[CH2]OCC(=O)OC(C)CF + [H]", "bond_dissociation_enthalpy_ev": 4.217}
{"bond": "C-H", "radicals_formed": "CO[CH]C(=O)OC(C)CF + [H]", "bond_dissociation_enthalpy_ev": 3.813}
{"bond": "C-H", "radicals_formed": "COCC(=O)O[C](C)CF + [H]", "bond_dissociation_enthalpy_ev": 4.298}
{"bond": "C-H", "radicals_formed": "[CH2]C(CF)OC(=O)COC + [H]", "bond_dissociation_enthalpy_ev": 4.476}
{"bond": "C-H", "radicals_formed": "COCC(=O)OC(C)[CH]F + [H]", "bond_dissociation_enthalpy_ev": 4.349}

CC1CC(NO)CO1:

{"bond": "C-C", "radicals_formed": "[CH3] + ONC1C[CH]OC1", "bond_dissociation_enthalpy_ev": 3.754}
{"bond": "C-N", "radicals_formed": "CC1C[CH]CO1 + [NH]O", "bond_dissociation_enthalpy_ev": 3.039}
{"bond": "N-O", "radicals_formed": "CC1CC([NH])CO1 + [OH]", "bond_dissociation_enthalpy_ev": 2.775}
{"bond": "C-H", "radicals_formed": "[CH2]C1CC(NO)CO1 + [H]", "bond_dissociation_enthalpy_ev": 4.462}
{"bond": "C-H", "radicals_formed": "C[C]1CC(NO)CO1 + [H]", "bond_dissociation_enthalpy_ev": 4.051}
{"bond": "C-H", "radicals_formed": "CC1[CH]C(NO)CO1 + [H]", "bond_dissociation_enthalpy_ev": 4.307}
{"bond": "C-H", "radicals_formed": "CC1C[C](NO)CO1 + [H]", "bond_dissociation_enthalpy_ev": 4.141}
{"bond": "N-H", "radicals_formed": "CC1CC([N]O)CO1 + [H]", "bond_dissociation_enthalpy_ev": 3.550}
{"bond": "O-H", "radicals_formed": "CC1CC(N[O])CO1 + [H]", "bond_dissociation_enthalpy_ev": 3.292}
{"bond": "C-H", "radicals_formed": "CC1CC(NO)[CH]O1 + [H]", "bond_dissociation_enthalpy_ev": 4.084}

NC(=O)C1C=COC1:

{"bond": "C-N", "radicals_formed": "[NH2] + O=[C]C1C=COC1", "bond_dissociation_enthalpy_ev": 4.317}
{"bond": "C-C", "radicals_formed": "N[C]=O + [CH]1C=COC1", "bond_dissociation_enthalpy_ev": 3.028}
{"bond": "N-H", "radicals_formed": "[NH]C(=O)C1C=COC1 + [H]", "bond_dissociation_enthalpy_ev": 4.877}
{"bond": "C-H", "radicals_formed": "NC(=O)[C]1C=COC1 + [H]", "bond_dissociation_enthalpy_ev": 3.362}
{"bond": "C-H", "radicals_formed": "NC(=O)C1[C]=COC1 + [H]", "bond_dissociation_enthalpy_ev": 5.151}
{"bond": "C-H", "radicals_formed": "NC(=O)C1C=[C]OC1 + [H]", "bond_dissociation_enthalpy_ev": 5.028}
{"bond": "C-H", "radicals_formed": "NC(=O)C1[CH]OC=C1 + [H]", "bond_dissociation_enthalpy_ev": 4.113}